Conformers (computed, gas phase, atoms numbered as in the SMILES, hydrogens last, ±0.1 kcal/mol):

**CC(C)c1c(F)sc(O)c1C(C)(C)C**

conformer: shape | ΔE (kcal/mol)
1: C1-C2-C4-C5 63°; S7-C8-O9-H22 -179°; C8-C10-C11-C12 0° | 0.00
2: C1-C2-C4-C5 61°; S7-C8-O9-H22 55°; C8-C10-C11-C12 1° | 0.45
3: C1-C2-C4-C5 60°; S7-C8-O9-H22 50°; C8-C10-C11-C12 180° | 2.71
4: C1-C2-C4-C5 57°; S7-C8-O9-H22 -147°; C8-C10-C11-C12 56° | 3.66

**O=S(=O)(NCNc1nc(Br)nc(Cl)c1O)c1cnc(CCO)cn1**

1: O1-S2-N4-C5 38°; S2-N4-C5-N6 -134°; N4-C5-N6-C7 -64°; C5-N6-C7-N8 -5°; C12-C14-O15-H29 1°; hydrogen bond O22-H···N18 2.11 Å | 0.00
2: O1-S2-N4-C5 45°; S2-N4-C5-N6 -143°; N4-C5-N6-C7 -66°; C5-N6-C7-N8 -6°; C12-C14-O15-H29 1°; hydrogen bond O22-H···N18 2.12 Å | 0.63
3: O1-S2-N4-C5 170°; S2-N4-C5-N6 77°; N4-C5-N6-C7 55°; C5-N6-C7-N8 -157°; C12-C14-O15-H29 -3° | 1.04
4: O1-S2-N4-C5 46°; S2-N4-C5-N6 -137°; N4-C5-N6-C7 -66°; C5-N6-C7-N8 -9°; C12-C14-O15-H29 1° | 1.58
5: O1-S2-N4-C5 -44°; S2-N4-C5-N6 -166°; N4-C5-N6-C7 120°; C5-N6-C7-N8 4°; C12-C14-O15-H29 0° | 2.27

**C#COB(O)c1cnc(COC)c2c1CC2**

1: C2-O3-B4-O5 0°; O3-B4-O5-H18 0°; O3-B4-C6-C7 0°; N8-C9-C10-O11 -180°; C9-C10-O11-C12 -180° | 0.00
2: C2-O3-B4-O5 0°; O3-B4-O5-H18 0°; O3-B4-C6-C7 -179°; N8-C9-C10-O11 160°; C9-C10-O11-C12 -75° | 0.12
3: C2-O3-B4-O5 0°; O3-B4-O5-H18 0°; O3-B4-C6-C7 1°; N8-C9-C10-O11 -159°; C9-C10-O11-C12 75° | 0.19

**CO[C@@H](O)c1cc(Cl)[nH]n1**

1: C1-O2-C3-O4 64°; O2-C3-O4-H15 96°; O2-C3-C5-C6 55°; hydrogen bond O4-H···N10 2.15 Å | 0.00
2: C1-O2-C3-O4 -60°; O2-C3-O4-H15 115°; O2-C3-C5-C6 53°; hydrogen bond O4-H···N10 2.07 Å | 0.70
3: C1-O2-C3-O4 -68°; O2-C3-O4-H15 -57°; O2-C3-C5-C6 -104° | 1.80